Relaxed molecules: computed positions (Å); atoms in the order of the SMILES, hydrogens last

**ClCc1cc(Oc2ccccc2)[nH]n1**

Positions:
Cl1 2.96 -1.11 3.27
C2 2.28 0.55 3.32
C3 1.79 0.98 1.99
C4 0.68 0.48 1.26
C5 0.69 1.23 0.11
O6 -0.11 1.31 -0.97
C7 -0.85 0.18 -1.29
C8 -2.17 0.39 -1.66
C9 -2.93 -0.70 -2.06
C10 -2.38 -1.98 -2.09
C11 -1.05 -2.16 -1.72
C12 -0.27 -1.08 -1.32
N13 1.73 2.09 0.19
N14 2.42 1.95 1.35
H15 1.48 0.52 4.06
H16 3.07 1.21 3.65
H17 0.01 -0.31 1.53
H18 -2.57 1.39 -1.63
H19 -3.96 -0.55 -2.35
H20 -2.98 -2.82 -2.39
H21 -0.61 -3.15 -1.74
H22 0.76 -1.22 -1.04
H23 1.99 2.78 -0.48

**CS(=O)(=O)OCC(=O)NCF**

Positions:
C1 -1.12 1.99 2.32
S2 -1.00 1.32 0.71
O3 -2.29 1.17 0.13
O4 0.03 2.01 -0.01
O5 -0.44 -0.12 1.10
C6 -0.80 -1.25 0.29
C7 0.19 -1.59 -0.81
O8 0.12 -2.68 -1.33
N9 1.07 -0.62 -1.16
C10 2.05 -0.86 -2.16
F11 3.25 -1.26 -1.58
H12 -1.86 1.43 2.88
H13 -1.44 3.03 2.19
H14 -0.14 1.95 2.79
H15 -0.84 -2.10 0.97
H16 -1.79 -1.10 -0.15
H17 1.05 0.27 -0.69
H18 1.71 -1.65 -2.81
H19 2.25 0.06 -2.70